Calculated bond lengths and angles (isolated molecules, atoms numbered as in the SMILES, hydrogens last):

**O=S(=O)(c1nn[nH]n1)N(B(O)OCBr)c1nnn[nH]1**

{"bond": "O1=S2", "length_angstrom": 1.410}
{"bond": "S2=O3", "length_angstrom": 1.425}
{"bond": "S2-C4", "length_angstrom": 1.757}
{"bond": "C4:N5", "length_angstrom": 1.349}
{"bond": "N5:N6", "length_angstrom": 1.306}
{"bond": "N6:N7", "length_angstrom": 1.321}
{"bond": "N7:N8", "length_angstrom": 1.317}
{"bond": "S2-N9", "length_angstrom": 1.668}
{"bond": "N9-B10", "length_angstrom": 1.489}
{"bond": "B10-O11", "length_angstrom": 1.332}
{"bond": "B10-O12", "length_angstrom": 1.362}
{"bond": "O12-C13", "length_angstrom": 1.387}
{"bond": "C13-Br14", "length_angstrom": 1.955}
{"bond": "N9-C15", "length_angstrom": 1.394}
{"bond": "C15:N16", "length_angstrom": 1.318}
{"bond": "N16:N17", "length_angstrom": 1.359}
{"bond": "N17:N18", "length_angstrom": 1.281}
{"bond": "N18:N19", "length_angstrom": 1.349}
{"bond": "N8:C4", "length_angstrom": 1.322}
{"bond": "N19:C15", "length_angstrom": 1.337}
{"bond": "N7-H20", "length_angstrom": 1.007}
{"bond": "O11-H21", "length_angstrom": 0.979}
{"bond": "C13-H22", "length_angstrom": 1.081}
{"bond": "C13-H23", "length_angstrom": 1.084}
{"bond": "N19-H24", "length_angstrom": 1.006}

{"angle": "O1-S2-O3", "value_degrees": 121.2}
{"angle": "O1-S2-C4", "value_degrees": 108.5}
{"angle": "O1-S2-N9", "value_degrees": 109.8}
{"angle": "O3-S2-C4", "value_degrees": 107.4}
{"angle": "O3-S2-N9", "value_degrees": 106.9}
{"angle": "C4-S2-N9", "value_degrees": 101.2}
{"angle": "S2-C4-N5", "value_degrees": 122.3}
{"angle": "S2-C4-N8", "value_degrees": 123.9}
{"angle": "N5-C4-N8", "value_degrees": 113.8}
{"angle": "C4-N5-N6", "value_degrees": 105.4}
{"angle": "N5-N6-N7", "value_degrees": 105.6}
{"angle": "N6-N7-N8", "value_degrees": 115.4}
{"angle": "N7-N8-C4", "value_degrees": 99.9}
{"angle": "S2-N9-B10", "value_degrees": 119.3}

**O=S(=O)(c1nn[nH]n1)N(C1CCCCC1)C(F)(F)F**

{"bond": "O1=S2", "length_angstrom": 1.414}
{"bond": "S2=O3", "length_angstrom": 1.417}
{"bond": "S2-C4", "length_angstrom": 1.768}
{"bond": "C4:N5", "length_angstrom": 1.353}
{"bond": "N5:N6", "length_angstrom": 1.306}
{"bond": "N6:N7", "length_angstrom": 1.322}
{"bond": "N7:N8", "length_angstrom": 1.318}
{"bond": "S2-N9", "length_angstrom": 1.650}
{"bond": "N9-C10", "length_angstrom": 1.499}
{"bond": "C10-C11", "length_angstrom": 1.526}
{"bond": "C11-C12", "length_angstrom": 1.528}
{"bond": "C12-C13", "length_angstrom": 1.525}
{"bond": "C13-C14", "length_angstrom": 1.525}
{"bond": "C14-C15", "length_angstrom": 1.527}
{"bond": "N9-C16", "length_angstrom": 1.425}
{"bond": "C16-F17", "length_angstrom": 1.331}
{"bond": "C16-F18", "length_angstrom": 1.319}
{"bond": "C16-F19", "length_angstrom": 1.342}
{"bond": "N8:C4", "length_angstrom": 1.324}
{"bond": "C15-C10", "length_angstrom": 1.523}
{"bond": "N7-H20", "length_angstrom": 1.007}
{"bond": "C10-H21", "length_angstrom": 1.090}
{"bond": "C11-H22", "length_angstrom": 1.090}
{"bond": "C11-H23", "length_angstrom": 1.090}
{"bond": "C12-H24", "length_angstrom": 1.090}
{"bond": "C12-H25", "length_angstrom": 1.094}
{"bond": "C13-H26", "length_angstrom": 1.094}
{"bond": "C13-H27", "length_angstrom": 1.090}
{"bond": "C14-H28", "length_angstrom": 1.090}
{"bond": "C14-H29", "length_angstrom": 1.094}
{"bond": "C15-H30", "length_angstrom": 1.091}
{"bond": "C15-H31", "length_angstrom": 1.090}

{"angle": "O1-S2-O3", "value_degrees": 123.2}
{"angle": "O1-S2-C4", "value_degrees": 106.8}
{"angle": "O1-S2-N9", "value_degrees": 108.8}
{"angle": "O3-S2-C4", "value_degrees": 106.0}
{"angle": "O3-S2-N9", "value_degrees": 106.6}
{"angle": "C4-S2-N9", "value_degrees": 103.8}
{"angle": "S2-C4-N5", "value_degrees": 123.7}
{"angle": "S2-C4-N8", "value_degrees": 123.1}
{"angle": "N5-C4-N8", "value_degrees": 113.2}
{"angle": "C4-N5-N6", "value_degrees": 105.7}
{"angle": "N5-N6-N7", "value_degrees": 105.6}
{"angle": "N6-N7-N8", "value_degrees": 115.2}
{"angle": "N7-N8-C4", "value_degrees": 100.3}
{"angle": "S2-N9-C10", "value_degrees": 116.1}

**O=S(=O)(c1nnc(/C=N\O)c(F)c1Cl)C1CCC1**

{"bond": "O1=S2", "length_angstrom": 1.432}
{"bond": "S2=O3", "length_angstrom": 1.432}
{"bond": "S2-C4", "length_angstrom": 1.798}
{"bond": "C4:N5", "length_angstrom": 1.319}
{"bond": "N5:N6", "length_angstrom": 1.328}
{"bond": "N6:C7", "length_angstrom": 1.336}
{"bond": "C7-C8", "length_angstrom": 1.460}
{"bond": "C8=N9", "length_angstrom": 1.292}
{"bond": "N9-O10", "length_angstrom": 1.355}
{"bond": "C7:C11", "length_angstrom": 1.405}
{"bond": "C11-F12", "length_angstrom": 1.320}
{"bond": "C11:C13", "length_angstrom": 1.372}
{"bond": "C13-Cl14", "length_angstrom": 1.698}
{"bond": "S2-C15", "length_angstrom": 1.763}
{"bond": "C15-C16", "length_angstrom": 1.539}
{"bond": "C16-C17", "length_angstrom": 1.546}
{"bond": "C17-C18", "length_angstrom": 1.546}
{"bond": "C13:C4", "length_angstrom": 1.406}
{"bond": "C18-C15", "length_angstrom": 1.549}
{"bond": "C8-H19", "length_angstrom": 1.079}
{"bond": "O10-H20", "length_angstrom": 0.983}
{"bond": "C15-H21", "length_angstrom": 1.086}
{"bond": "C16-H22", "length_angstrom": 1.085}
{"bond": "C16-H23", "length_angstrom": 1.088}
{"bond": "C17-H24", "length_angstrom": 1.086}
{"bond": "C17-H25", "length_angstrom": 1.088}
{"bond": "C18-H26", "length_angstrom": 1.088}
{"bond": "C18-H27", "length_angstrom": 1.085}

{"angle": "O1-S2-O3", "value_degrees": 120.2}
{"angle": "O1-S2-C4", "value_degrees": 106.8}
{"angle": "O1-S2-C15", "value_degrees": 109.1}
{"angle": "O3-S2-C4", "value_degrees": 106.6}
{"angle": "O3-S2-C15", "value_degrees": 109.3}
{"angle": "C4-S2-C15", "value_degrees": 103.7}
{"angle": "S2-C4-N5", "value_degrees": 115.4}
{"angle": "S2-C4-C13", "value_degrees": 120.9}
{"angle": "N5-C4-C13", "value_degrees": 123.8}
{"angle": "C4-N5-N6", "value_degrees": 119.9}
{"angle": "N5-N6-C7", "value_degrees": 120.9}
{"angle": "N6-C7-C8", "value_degrees": 119.2}
{"angle": "N6-C7-C11", "value_degrees": 120.4}
{"angle": "C8-C7-C11", "value_degrees": 120.5}

**O=S(=O)(c1nnc2c(n1)CCCCC2)[C@@]12CCCC[C@@H]1CCS2**

{"bond": "O1=S2", "length_angstrom": 1.432}
{"bond": "S2=O3", "length_angstrom": 1.433}
{"bond": "S2-C4", "length_angstrom": 1.811}
{"bond": "C4:N5", "length_angstrom": 1.318}
{"bond": "N5:N6", "length_angstrom": 1.338}
{"bond": "N6:C7", "length_angstrom": 1.327}
{"bond": "C7:C8", "length_angstrom": 1.414}
{"bond": "C8:N9", "length_angstrom": 1.322}
{"bond": "C8-C10", "length_angstrom": 1.495}
{"bond": "C10-C11", "length_angstrom": 1.534}
{"bond": "C11-C12", "length_angstrom": 1.525}
{"bond": "C12-C13", "length_angstrom": 1.525}
{"bond": "C13-C14", "length_angstrom": 1.533}
{"bond": "S2-C15", "length_angstrom": 1.833}
{"bond": "C15-C16", "length_angstrom": 1.534}
{"bond": "C16-C17", "length_angstrom": 1.522}
{"bond": "C17-C18", "length_angstrom": 1.520}
{"bond": "C18-C19", "length_angstrom": 1.519}
{"bond": "C19-C20", "length_angstrom": 1.533}
{"bond": "C20-C21", "length_angstrom": 1.535}
{"bond": "C21-C22", "length_angstrom": 1.542}
{"bond": "C22-S23", "length_angstrom": 1.822}
{"bond": "N9:C4", "length_angstrom": 1.333}
{"bond": "C20-C15", "length_angstrom": 1.546}
{"bond": "C14-C7", "length_angstrom": 1.496}
{"bond": "S23-C15", "length_angstrom": 1.805}
{"bond": "C10-H24", "length_angstrom": 1.094}
{"bond": "C10-H25", "length_angstrom": 1.088}
{"bond": "C11-H26", "length_angstrom": 1.090}
{"bond": "C11-H27", "length_angstrom": 1.093}
{"bond": "C12-H28", "length_angstrom": 1.091}
{"bond": "C12-H29", "length_angstrom": 1.095}
{"bond": "C13-H30", "length_angstrom": 1.093}
{"bond": "C13-H31", "length_angstrom": 1.091}
{"bond": "C14-H32", "length_angstrom": 1.094}
{"bond": "C14-H33", "length_angstrom": 1.088}
{"bond": "C16-H34", "length_angstrom": 1.091}
{"bond": "C16-H35", "length_angstrom": 1.089}
{"bond": "C17-H36", "length_angstrom": 1.092}
{"bond": "C17-H37", "length_angstrom": 1.090}
{"bond": "C18-H38", "length_angstrom": 1.094}
{"bond": "C18-H39", "length_angstrom": 1.091}
{"bond": "C19-H40", "length_angstrom": 1.092}
{"bond": "C19-H41", "length_angstrom": 1.094}
{"bond": "C20-H42", "length_angstrom": 1.094}
{"bond": "C21-H43", "length_angstrom": 1.090}
{"bond": "C21-H44", "length_angstrom": 1.084}
{"bond": "C22-H45", "length_angstrom": 1.086}
{"bond": "C22-H46", "length_angstrom": 1.088}

{"angle": "O1-S2-O3", "value_degrees": 119.8}
{"angle": "O1-S2-C4", "value_degrees": 106.0}
{"angle": "O1-S2-C15", "value_degrees": 109.2}
{"angle": "O3-S2-C4", "value_degrees": 107.7}
{"angle": "O3-S2-C15", "value_degrees": 109.1}
{"angle": "C4-S2-C15", "value_degrees": 103.8}
{"angle": "S2-C4-N5", "value_degrees": 115.6}
{"angle": "S2-C4-N9", "value_degrees": 116.4}
{"angle": "N5-C4-N9", "value_degrees": 128.0}
{"angle": "C4-N5-N6", "value_degrees": 117.3}
{"angle": "N5-N6-C7", "value_degrees": 119.0}
{"angle": "N6-C7-C8", "value_degrees": 121.1}
{"angle": "N6-C7-C14", "value_degrees": 116.5}
{"angle": "C8-C7-C14", "value_degrees": 122.4}

**O=S(=O)(c1nnc2c(n1)CCCCC2)[C@@]12CCCC[C@H]1CCS2**

{"bond": "O1=S2", "length_angstrom": 1.433}
{"bond": "S2=O3", "length_angstrom": 1.432}
{"bond": "S2-C4", "length_angstrom": 1.810}
{"bond": "C4:N5", "length_angstrom": 1.317}
{"bond": "N5:N6", "length_angstrom": 1.337}
{"bond": "N6:C7", "length_angstrom": 1.328}
{"bond": "C7:C8", "length_angstrom": 1.414}
{"bond": "C8:N9", "length_angstrom": 1.323}
{"bond": "C8-C10", "length_angstrom": 1.495}
{"bond": "C10-C11", "length_angstrom": 1.534}
{"bond": "C11-C12", "length_angstrom": 1.525}
{"bond": "C12-C13", "length_angstrom": 1.525}
{"bond": "C13-C14", "length_angstrom": 1.533}
{"bond": "S2-C15", "length_angstrom": 1.833}
{"bond": "C15-C16", "length_angstrom": 1.532}
{"bond": "C16-C17", "length_angstrom": 1.535}
{"bond": "C17-C18", "length_angstrom": 1.529}
{"bond": "C18-C19", "length_angstrom": 1.530}
{"bond": "C19-C20", "length_angstrom": 1.521}
{"bond": "C20-C21", "length_angstrom": 1.524}
{"bond": "C21-C22", "length_angstrom": 1.542}
{"bond": "C22-S23", "length_angstrom": 1.833}
{"bond": "N9:C4", "length_angstrom": 1.332}
{"bond": "C20-C15", "length_angstrom": 1.537}
{"bond": "C14-C7", "length_angstrom": 1.497}
{"bond": "S23-C15", "length_angstrom": 1.810}
{"bond": "C10-H24", "length_angstrom": 1.094}
{"bond": "C10-H25", "length_angstrom": 1.088}
{"bond": "C11-H26", "length_angstrom": 1.093}
{"bond": "C11-H27", "length_angstrom": 1.091}
{"bond": "C12-H28", "length_angstrom": 1.091}
{"bond": "C12-H29", "length_angstrom": 1.095}
{"bond": "C13-H30", "length_angstrom": 1.091}
{"bond": "C13-H31", "length_angstrom": 1.093}
{"bond": "C14-H32", "length_angstrom": 1.088}
{"bond": "C14-H33", "length_angstrom": 1.094}
{"bond": "C16-H34", "length_angstrom": 1.093}
{"bond": "C16-H35", "length_angstrom": 1.088}
{"bond": "C17-H36", "length_angstrom": 1.087}
{"bond": "C17-H37", "length_angstrom": 1.091}
{"bond": "C18-H38", "length_angstrom": 1.090}
{"bond": "C18-H39", "length_angstrom": 1.094}
{"bond": "C19-H40", "length_angstrom": 1.092}
{"bond": "C19-H41", "length_angstrom": 1.091}
{"bond": "C20-H42", "length_angstrom": 1.097}
{"bond": "C21-H43", "length_angstrom": 1.085}
{"bond": "C21-H44", "length_angstrom": 1.090}
{"bond": "C22-H45", "length_angstrom": 1.086}
{"bond": "C22-H46", "length_angstrom": 1.087}

{"angle": "O1-S2-O3", "value_degrees": 119.4}
{"angle": "O1-S2-C4", "value_degrees": 106.7}
{"angle": "O1-S2-C15", "value_degrees": 111.4}
{"angle": "O3-S2-C4", "value_degrees": 106.5}
{"angle": "O3-S2-C15", "value_degrees": 108.7}
{"angle": "C4-S2-C15", "value_degrees": 102.6}
{"angle": "S2-C4-N5", "value_degrees": 115.5}
{"angle": "S2-C4-N9", "value_degrees": 116.3}
{"angle": "N5-C4-N9", "value_degrees": 128.1}
{"angle": "C4-N5-N6", "value_degrees": 117.2}
{"angle": "N5-N6-C7", "value_degrees": 119.0}
{"angle": "N6-C7-C8", "value_degrees": 121.0}
{"angle": "N6-C7-C14", "value_degrees": 116.5}
{"angle": "C8-C7-C14", "value_degrees": 122.5}

**O=S(=O)(c1nnc2cccc(F)c2n1)[C@@H]1Cc2ccncc2N1**

{"bond": "O1=S2", "length_angstrom": 1.428}
{"bond": "S2=O3", "length_angstrom": 1.431}
{"bond": "S2-C4", "length_angstrom": 1.801}
{"bond": "C4:N5", "length_angstrom": 1.358}
{"bond": "N5:N6", "length_angstrom": 1.301}
{"bond": "N6:C7", "length_angstrom": 1.361}
{"bond": "C7:C8", "length_angstrom": 1.413}
{"bond": "C8:C9", "length_angstrom": 1.368}
{"bond": "C9:C10", "length_angstrom": 1.418}
{"bond": "C10:C11", "length_angstrom": 1.363}
{"bond": "C11-F12", "length_angstrom": 1.328}
{"bond": "C11:C13", "length_angstrom": 1.415}
{"bond": "C13:N14", "length_angstrom": 1.348}
{"bond": "S2-C15", "length_angstrom": 1.817}
{"bond": "C15-C16", "length_angstrom": 1.539}
{"bond": "C16-C17", "length_angstrom": 1.507}
{"bond": "C17:C18", "length_angstrom": 1.380}
{"bond": "C18:C19", "length_angstrom": 1.397}
{"bond": "C19:N20", "length_angstrom": 1.335}
{"bond": "N20:C21", "length_angstrom": 1.339}
{"bond": "C21:C22", "length_angstrom": 1.387}
{"bond": "C22-N23", "length_angstrom": 1.401}
{"bond": "N14:C4", "length_angstrom": 1.308}
{"bond": "N23-C15", "length_angstrom": 1.450}
{"bond": "C13:C7", "length_angstrom": 1.414}
{"bond": "C22:C17", "length_angstrom": 1.392}
{"bond": "C8-H24", "length_angstrom": 1.079}
{"bond": "C9-H25", "length_angstrom": 1.080}
{"bond": "C10-H26", "length_angstrom": 1.080}
{"bond": "C15-H27", "length_angstrom": 1.091}
{"bond": "C16-H28", "length_angstrom": 1.091}
{"bond": "C16-H29", "length_angstrom": 1.089}
{"bond": "C18-H30", "length_angstrom": 1.081}
{"bond": "C19-H31", "length_angstrom": 1.082}
{"bond": "C21-H32", "length_angstrom": 1.083}
{"bond": "N23-H33", "length_angstrom": 1.010}

{"angle": "O1-S2-O3", "value_degrees": 121.9}
{"angle": "O1-S2-C4", "value_degrees": 109.0}
{"angle": "O1-S2-C15", "value_degrees": 108.4}
{"angle": "O3-S2-C4", "value_degrees": 107.5}
{"angle": "O3-S2-C15", "value_degrees": 106.8}
{"angle": "C4-S2-C15", "value_degrees": 101.3}
{"angle": "S2-C4-N5", "value_degrees": 115.3}
{"angle": "S2-C4-N14", "value_degrees": 115.9}
{"angle": "N5-C4-N14", "value_degrees": 128.5}
{"angle": "C4-N5-N6", "value_degrees": 117.9}
{"angle": "N5-N6-C7", "value_degrees": 118.8}
{"angle": "N6-C7-C8", "value_degrees": 118.8}
{"angle": "N6-C7-C13", "value_degrees": 120.5}
{"angle": "C8-C7-C13", "value_degrees": 120.8}